Enthalpies of homolysis (calculated, gas phase, 298.15 K, from a machine-learned potential, ±0.02 eV)

O=C(C=CCC1CC1)CBr

bond: radicals formed, enthalpy of homolysis (eV)
C-C: O=[C]CBr + [CH]=CCC1CC1, 4.199
C-C: [CH]=CC(=O)CBr + [CH2]C1CC1, 4.325
C-C: [CH2]C=CC(=O)CBr + [CH]1CC1, 3.530
C-C: O=[C]C=CCC1CC1 + [CH2]Br, 3.504
C-Br: [CH2]C(=O)C=CCC1CC1 + [Br] (bromine atom), 2.718
C-H: O=C([C]=CCC1CC1)CBr + [H] (hydrogen atom), 4.737
C-H: O=C(C=[C]CC1CC1)CBr + [H] (hydrogen atom), 4.669
C-H: O=C(C=C[CH]C1CC1)CBr + [H] (hydrogen atom), 3.462
C-H: O=C(C=CC[C]1CC1)CBr + [H] (hydrogen atom), 4.638
C-H: O=C(C=CCC1[CH]C1)CBr + [H] (hydrogen atom), 4.725
C-H: O=C([CH]Br)C=CCC1CC1 + [H] (hydrogen atom), 3.956

ONc1cccnn1

N-O: [OH] (hydroxyl radical) + [NH]c1cccnn1, 2.362
C-N: [NH]O + [c]1cccnn1, 3.709
O-H: [O]Nc1cccnn1 + [H] (hydrogen atom), 3.156
N-H: O[N]c1cccnn1 + [H] (hydrogen atom), 3.329
C-H: ONc1[c]ccnn1 + [H] (hydrogen atom), 4.875
C-H: ONc1c[c]cnn1 + [H] (hydrogen atom), 4.845
C-H: ONc1cc[c]nn1 + [H] (hydrogen atom), 4.760

N#Cc1nc(-c2ccccc2)co1

C-C: [C]#N + [c]1nc(-c2ccccc2)co1, 5.787
C-C: N#Cc1n[c]co1 + [c]1ccccc1 (phenyl radical), 5.502
C-H: N#Cc1nc(-c2[c]cccc2)co1 + [H] (hydrogen atom), 4.874
C-H: N#Cc1nc(-c2c[c]ccc2)co1 + [H] (hydrogen atom), 4.901
C-H: N#Cc1nc(-c2cc[c]cc2)co1 + [H] (hydrogen atom), 4.908
C-H: N#Cc1nc(-c2ccccc2)[c]o1 + [H] (hydrogen atom), 5.271

O=[N+]([O-])c1nccc(F)n1

C-F: O=[N+]([O-])c1n[c]ccn1 + [F] (fluorine atom), 5.466
C-H: O=[N+]([O-])c1n[c]cc(F)n1 + [H] (hydrogen atom), 4.758
C-H: O=[N+]([O-])c1nc[c]c(F)n1 + [H] (hydrogen atom), 5.104
C-N: O=[N+][O-] + Fc1ccn[c]n1, 2.715

O=C(O)N1CCC(C(F)(F)F)C1

C-O: O=[C]N1CCC(C(F)(F)F)C1 + [OH] (hydroxyl radical), 4.742
C-N: O=[C]O + FC(F)(F)C1CC[N]C1, 4.137
C-C: O=C(O)N1C[CH]CC1 + F[C](F)F, 4.283
C-F: O=C(O)N1CCC([C](F)F)C1 + [F] (fluorine atom), 5.529
O-H: [O]C(=O)N1CCC(C(F)(F)F)C1 + [H] (hydrogen atom), 4.756
C-H: O=C(O)N1[CH]CC(C(F)(F)F)C1 + [H] (hydrogen atom), 4.018
C-H: O=C(O)N1C[CH]C(C(F)(F)F)C1 + [H] (hydrogen atom), 4.325
C-H: O=C(O)N1CC[C](C(F)(F)F)C1 + [H] (hydrogen atom), 4.326
C-H: O=C(O)N1[CH]C(C(F)(F)F)CC1 + [H] (hydrogen atom), 4.012

CC(=O)N(C)c1cc(CC(=O)c2n[nH]nc2C(C)C)n[nH]1

C-C: [CH3] (methyl radical) + CC(C)c1n[nH]nc1C(=O)Cc1cc(N(C)[C]=O)[nH]n1, 3.819
C-N: C[C]=O (acetyl radical) + C[N]c1cc(CC(=O)c2n[nH]nc2C(C)C)n[nH]1, 3.401
C-N: CC(=O)[N]c1cc(CC(=O)c2n[nH]nc2C(C)C)n[nH]1 + [CH3] (methyl radical), 3.142
C-N: C[N]C(C)=O + CC(C)c1n[nH]nc1C(=O)Cc1c[c][nH]n1, 4.898
C-C: CC(=O)N(C)c1c[c]n[nH]1 + [CH2]C(=O)c1n[nH]nc1C(C)C, 4.433
C-C: [CH2]c1cc(N(C)C(C)=O)[nH]n1 + CC(C)c1n[nH]nc1[C]=O, 3.318
C-C: CC(=O)N(C)c1cc(C[C]=O)n[nH]1 + CC(C)c1[c]n[nH]n1, 4.593
C-C: CC(=O)N(C)c1cc(CC(=O)c2[c]n[nH]n2)n[nH]1 + C[CH]C (isopropyl radical), 4.848
C-C: C[CH]c1n[nH]nc1C(=O)Cc1cc(N(C)C(C)=O)[nH]n1 + [CH3] (methyl radical), 3.413
C-H: [CH2]C(=O)N(C)c1cc(CC(=O)c2n[nH]nc2C(C)C)n[nH]1 + [H] (hydrogen atom), 4.279
C-H: [CH2]N(C(C)=O)c1cc(CC(=O)c2n[nH]nc2C(C)C)n[nH]1 + [H] (hydrogen atom), 4.135
C-H: CC(=O)N(C)c1[c]c(CC(=O)c2n[nH]nc2C(C)C)n[nH]1 + [H] (hydrogen atom), 5.219
C-H: CC(=O)N(C)c1cc([CH]C(=O)c2n[nH]nc2C(C)C)n[nH]1 + [H] (hydrogen atom), 3.538
N-H: CC(=O)N(C)c1cc(CC(=O)C2=N[N]N=C2C(C)C)n[nH]1 + [H] (hydrogen atom), 4.724
C-H: C[C](C)c1n[nH]nc1C(=O)Cc1cc(N(C)C(C)=O)[nH]n1 + [H] (hydrogen atom), 3.927
C-H: [CH2]C(C)c1n[nH]nc1C(=O)Cc1cc(N(C)C(C)=O)[nH]n1 + [H] (hydrogen atom), 4.444
N-H: CC(=O)N(C)C1=CC(CC(=O)c2n[nH]nc2C(C)C)=N[N]1 + [H] (hydrogen atom), 4.250